**Isomers of C10H13ClFN5O5S (calculated, isolated molecules, 298.15 K, from a machine-learned potential, ±0.3 kcal/mol)**

isomer                                               enthalpy above the lowest of these (kcal/mol)
NNc1c([C@@H](O)C(=O)CCl)nc(N)c(/C=N\O)c1S(=O)(=O)CF  3.2
NNc1c([C@@H](O)C(=O)CCl)nc(N)c(/C=N/O)c1S(=O)(=O)CF  0.0